## Calculated electron affinities of radicals (isolated molecules, 298.15 K, machine-learned potential, ±0.02 eV)

| radical | anion | electron affinity (eV) |
| --- | --- | --- |
| CCN1C=C[N]C=C1 | CCN1C=C[N-]C=C1 | 0.506 |
| CC(C)N1C=C[N]C=C1 | CC(C)N1C=C[N-]C=C1 | 0.551 |
| CC#CN1C=C[N]C=C1 | CC#CN1C=C[N-]C=C1 | 0.704 |
| C1=CN(c2cccs2)C=C[N]1 | C1=CN(c2cccs2)C=C[N-]1 | 1.067 |
| CC(=O)N1C=C[N]C=C1 | CC(=O)N1C=C[N-]C=C1 | 1.255 |
| [CH2]C(=O)ON1C=CNC=C1 | [CH2-]C(=O)ON1C=CNC=C1 | 1.736 |
| [CH2]C(=O)N1C=CNC=C1 | [CH2-]C(=O)N1C=CNC=C1 | 1.822 |